# Conformers (calculated, gas phase, atoms numbered as in the SMILES, hydrogens last, from a machine-learned potential, ±0.1 kcal/mol)

## CC(=O)N[C@@H]1NCC[C@@H]1C(F)(F)[C@@H](O)[C@@H]1C[C@@H]2CCNC[C@@H]2CN1

conformer,shape,ΔE (kcal/mol)
1,C1-C2-N4-C5 -176°; C2-N4-C5-N6 -154°; C8-C9-C10-F11 46°; C9-C10-C13-O14 30°; C10-C13-O14-H37 67°; hydrogen bond O14-H···O3 1.79 Å,0.00
2,C1-C2-N4-C5 -174°; C2-N4-C5-N6 -67°; C8-C9-C10-F11 -52°; C9-C10-C13-O14 -70°; C10-C13-O14-H37 -56°,0.03
3,C1-C2-N4-C5 179°; C2-N4-C5-N6 -66°; C8-C9-C10-F11 61°; C9-C10-C13-O14 160°; C10-C13-O14-H37 -46°,0.67
4,C1-C2-N4-C5 -174°; C2-N4-C5-N6 -65°; C8-C9-C10-F11 -56°; C9-C10-C13-O14 44°; C10-C13-O14-H37 81°; hydrogen bond O14-H···N24 2.05 Å,1.50
5,C1-C2-N4-C5 173°; C2-N4-C5-N6 -101°; C8-C9-C10-F11 -42°; C9-C10-C13-O14 82°; C10-C13-O14-H37 37°; hydrogen bond N4-H···O14 1.88 Å,3.60

## CC(=O)N[C@@H]1NCC[C@@H]1C(F)(F)[C@@H](O)[C@@H]1C[C@@H]2CCNC[C@H]2CN1

conformer,shape,ΔE (kcal/mol)
1,C1-C2-N4-C5 175°; C2-N4-C5-N6 -68°; C8-C9-C10-F11 65°; C9-C10-C13-O14 -52°; C10-C13-O14-H37 60°; C13 on C15 equatorial; C18 on C17 equatorial; C21 on C22 equatorial; C16 on C17 equatorial; C23 on C22 equatorial; hydrogen bond O14-H···N6 1.86 Å,0.00
2,C1-C2-N4-C5 173°; C2-N4-C5-N6 -126°; C8-C9-C10-F11 -54°; C9-C10-C13-O14 -179°; C10-C13-O14-H37 52°; C13 on C15 equatorial; C18 on C17 equatorial; C21 on C22 equatorial; C16 on C17 equatorial; C23 on C22 equatorial; hydrogen bond N24-H···O3 2.14 Å,1.44
3,C1-C2-N4-C5 174°; C2-N4-C5-N6 -73°; C8-C9-C10-F11 -52°; C9-C10-C13-O14 61°; C10-C13-O14-H37 96°; C13 on C15 equatorial; C18 on C17 equatorial; C21 on C22 equatorial; C16 on C17 equatorial; C23 on C22 equatorial; hydrogen bond N4-H···O14 1.79 Å; hydrogen bond O14-H···N24 1.91 Å,3.87
4,C1-C2-N4-C5 175°; C2-N4-C5-N6 -175°; C8-C9-C10-F11 -167°; C9-C10-C13-O14 -76°; C10-C13-O14-H37 -56°; C13 on C15 equatorial; C18 on C17 equatorial; C21 on C22 equatorial; C16 on C17 equatorial; C23 on C22 equatorial,4.66
5,C1-C2-N4-C5 -174°; C2-N4-C5-N6 -141°; C8-C9-C10-F11 -64°; C9-C10-C13-O14 42°; C10-C13-O14-H37 100°; hydrogen bond O14-H···N24 2.01 Å,5.13

## CC(=O)N[C@@H]1NCC[C@@H]1C(F)(F)[C@H](O)[C@H]1C[C@H]2CCNC[C@@H]2CN1

conformer,shape,ΔE (kcal/mol)
1,C1-C2-N4-C5 171°; C2-N4-C5-N6 -135°; C8-C9-C10-F11 -52°; C9-C10-C13-O14 -28°; C10-C13-O14-H37 102°; C13 on C15 equatorial; C18 on C17 equatorial; C21 on C22 equatorial; C16 on C17 equatorial; C23 on C22 equatorial; hydrogen bond O14-H···O3 1.85 Å,0.00
2,C1-C2-N4-C5 173°; C2-N4-C5-N6 -132°; C8-C9-C10-F11 -58°; C9-C10-C13-O14 -63°; C10-C13-O14-H37 -167°; C13 on C15 equatorial; C18 on C17 equatorial; C21 on C22 equatorial; C16 on C17 equatorial; C23 on C22 equatorial; hydrogen bond O14-H···N24 2.20 Å,2.32
3,C1-C2-N4-C5 177°; C2-N4-C5-N6 -131°; C8-C9-C10-F11 -58°; C9-C10-C13-O14 -67°; C10-C13-O14-H37 -61°; C13 on C15 equatorial; C18 on C17 equatorial; C21 on C22 equatorial; C16 on C17 equatorial; C23 on C22 equatorial,3.74
4,C1-C2-N4-C5 173°; C2-N4-C5-N6 -128°; C8-C9-C10-F11 -59°; C9-C10-C13-O14 86°; C10-C13-O14-H37 -83°; C13 on C15 equatorial; C18 on C17 equatorial; C21 on C22 equatorial; C16 on C17 equatorial; C23 on C22 equatorial; hydrogen bond O14-H···O3 1.86 Å,4.87
5,C1-C2-N4-C5 -10°; C2-N4-C5-N6 -70°; C8-C9-C10-F11 -50°; C9-C10-C13-O14 -52°; C10-C13-O14-H37 -164°; C13 on C15 equatorial; C18 on C17 equatorial; C21 on C22 equatorial; C16 on C17 equatorial; C23 on C22 equatorial; hydrogen bond O14-H···N24 2.18 Å,6.27

## CC(=O)N[C@@H]1NCC[C@@H]2CCCC[C@@]21C#Cc1ccnnn1

conformer,shape,ΔE (kcal/mol)
1,C1-C2-N4-C5 175°; C2-N4-C5-N6 -125°; N4 on C5 equatorial; C10 on C9 equatorial; C13 on C14 axial; C15 on C14 equatorial; C8 on C9 axial; C15 on C14 axial; C5 on C14 equatorial,0.00
2,C1-C2-N4-C5 -173°; C2-N4-C5-N6 41°; N4 on C5 equatorial; C10 on C9 equatorial; C13 on C14 axial; C15 on C14 equatorial; C8 on C9 axial; C15 on C14 axial; C5 on C14 equatorial; hydrogen bond N6-H···O3 2.12 Å,2.11
3,C1-C2-N4-C5 25°; C2-N4-C5-N6 -130°; N4 on C5 equatorial; C10 on C9 equatorial; C13 on C14 axial; C15 on C14 equatorial; C8 on C9 axial; C15 on C14 axial; C5 on C14 equatorial,2.22
4,C1-C2-N4-C5 -178°; C2-N4-C5-N6 -129°,4.47